**Computed bond dissociation enthalpy by substituent (gas phase, 298.15 K, ±0.6 kcal/mol)**

| substituent | molecule | product | bond dissociation enthalpy (kcal/mol) |
| --- | --- | --- | --- |
| methylthio | C#CCCc1cccc(SC)c1 | C#CCCc1c[c]cc(SC)c1 + [H] | 112.3 |
| methoxy | C#CCCc1cccc(OC)c1 | C#CCCc1c[c]cc(OC)c1 + [H] | 112.4 |
| hydroxymethyl | C#CCCc1cccc(CO)c1 | C#CCCc1c[c]cc(CO)c1 + [H] | 112.5 |
| vinyl | C#CCCc1cccc(C=C)c1 | C#CCCc1c[c]cc(C=C)c1 + [H] | 112.6 |
| hydroxy | C#CCCc1cccc(O)c1 | C#CCCc1c[c]cc(O)c1 + [H] | 112.7 |
| bromo | C#CCCc1cccc(Br)c1 | C#CCCc1c[c]cc(Br)c1 + [H] | 112.7 |
| methoxycarbonyl | C#CCCc1cccc(C(=O)OC)c1 | C#CCCc1c[c]cc(C(=O)OC)c1 + [H] | 112.8 |
| nitro | C#CCCc1cccc([N+](=O)[O-])c1 | C#CCCc1c[c]cc([N+](=O)[O-])c1 + [H] | 113.4 |